## Calculated conformers (isolated molecules, atoms numbered as in the SMILES, hydrogens last, machine-learned potential, ±0.4 kJ/mol)

### C=C[C@@H]1C[C@@H](N(C)N)[C@@]2(NC(=O)[C@H]3CCNC3)COCC[C@H]12

conformer: shape | energy above the lowest (kJ/mol)
1: C1-C2-C3-C4 -133°; C4-C5-N6-C7 -79°; C5-N6-N8-H33 157°; C5-C9-N10-C11 71°; C9-N10-C11-O12 -16°; C5 on C9 equatorial; N10 on C9 axial; C3 on C22 equatorial | 0.00
2: C1-C2-C3-C4 -134°; C4-C5-N6-C7 -80°; C5-N6-N8-H33 157°; C5-C9-N10-C11 72°; C9-N10-C11-O12 -16°; C5 on C9 equatorial; N10 on C9 axial; C3 on C22 equatorial | 0.53
3: C1-C2-C3-C4 2°; C4-C5-N6-C7 -39°; C5-N6-N8-H33 -81°; C5-C9-N10-C11 69°; C9-N10-C11-O12 -1°; C5 on C9 equatorial; N10 on C9 axial; C3 on C22 equatorial | 0.75
4: C1-C2-C3-C4 -131°; C4-C5-N6-C7 -153°; C5-N6-N8-H33 160°; C5-C9-N10-C11 73°; C9-N10-C11-O12 -14°; C5 on C9 equatorial; N10 on C9 axial; C3 on C22 equatorial | 4.66
5: C1-C2-C3-C4 5°; C4-C5-N6-C7 -63°; C5-N6-N8-H33 -177°; C5-C9-N10-C11 70°; C9-N10-C11-O12 -6°; C5 on C9 equatorial; N10 on C9 axial; C3 on C22 equatorial | 9.15

### O=S(=O)(Nc1ccccn1)[C@@H]1CNc2ccccc2C1

1: O1-S2-N4-C5 -60°; S2-N4-C5-C6 49°; O1-S2-C11-C12 -66° | 0.00
2: O1-S2-N4-C5 170°; S2-N4-C5-C6 47°; O1-S2-C11-C12 68° | 0.01
3: O1-S2-N4-C5 -169°; S2-N4-C5-C6 -47°; O1-S2-C11-C12 51° | 1.61
4: O1-S2-N4-C5 -48°; S2-N4-C5-C6 50°; O1-S2-C11-C12 169° | 4.77

### CCC(=O)CCC(N)=O

1: C1-C2-C3-O4 2°; C2-C3-C5-C6 -174°; C3-C5-C6-C7 76°; C5-C6-C7-N8 -97°; C6-C7-N8-H19 170°; hydrogen bond N8-H···O4 2.22 Å | 0.00
2: C1-C2-C3-O4 6°; C2-C3-C5-C6 -146°; C3-C5-C6-C7 64°; C5-C6-C7-N8 -174°; C6-C7-N8-H19 172° | 0.69
3: C1-C2-C3-O4 -87°; C2-C3-C5-C6 -175°; C3-C5-C6-C7 -81°; C5-C6-C7-N8 88°; C6-C7-N8-H19 -171°; hydrogen bond N8-H···O4 2.13 Å | 4.76
4: C1-C2-C3-O4 3°; C2-C3-C5-C6 -178°; C3-C5-C6-C7 -176°; C5-C6-C7-N8 -175°; C6-C7-N8-H19 -174° | 6.50

### CCCC[C@@H](Cl)CN

1: C1-C2-C3-C4 -180°; C2-C3-C4-C5 178°; C3-C4-C5-Cl6 65°; C4-C5-C7-N8 178°; C5-C7-N8-H21 -60° | 0.00
2: C1-C2-C3-C4 -180°; C2-C3-C4-C5 176°; C3-C4-C5-Cl6 65°; C4-C5-C7-N8 -60°; C5-C7-N8-H21 60° | 1.84
3: C1-C2-C3-C4 58°; C2-C3-C4-C5 55°; C3-C4-C5-Cl6 58°; C4-C5-C7-N8 173°; C5-C7-N8-H21 65° | 2.28
4: C1-C2-C3-C4 -64°; C2-C3-C4-C5 -179°; C3-C4-C5-Cl6 65°; C4-C5-C7-N8 178°; C5-C7-N8-H21 -59° | 2.47
5: C1-C2-C3-C4 174°; C2-C3-C4-C5 59°; C3-C4-C5-Cl6 60°; C4-C5-C7-N8 -60°; C5-C7-N8-H21 -57° | 2.74

### CO[C@@H](CO)Cc1ccc([N+](=O)[O-])cc1

1: C1-O2-C3-C4 163°; O2-C3-C4-O5 64°; C3-C4-O5-H22 -58°; O2-C3-C6-C7 179°; C3-C6-C7-C8 93° | 0.00
2: C1-O2-C3-C4 81°; O2-C3-C4-O5 60°; C3-C4-O5-H22 -49°; O2-C3-C6-C7 178°; C3-C6-C7-C8 95° | 0.31
3: C1-O2-C3-C4 157°; O2-C3-C4-O5 -61°; C3-C4-O5-H22 54°; O2-C3-C6-C7 -65°; C3-C6-C7-C8 73° | 2.69
4: C1-O2-C3-C4 90°; O2-C3-C4-O5 -172°; C3-C4-O5-H22 -180°; O2-C3-C6-C7 70°; C3-C6-C7-C8 94° | 6.56
5: C1-O2-C3-C4 89°; O2-C3-C4-O5 -175°; C3-C4-O5-H22 76°; O2-C3-C6-C7 69°; C3-C6-C7-C8 94° | 8.14

### OB(O)CO/C=C\c1ccccc1

1: H14-O1-B2-O3 -180°; O1-B2-O3-H15 1°; O1-B2-C4-O5 6°; B2-C4-O5-C6 83°; C4-O5-C6-C7 -159° | 0.00
2: H14-O1-B2-O3 1°; O1-B2-O3-H15 -179°; O1-B2-C4-O5 -177°; B2-C4-O5-C6 82°; C4-O5-C6-C7 -164° | 0.18
3: H14-O1-B2-O3 180°; O1-B2-O3-H15 179°; O1-B2-C4-O5 176°; B2-C4-O5-C6 -79°; C4-O5-C6-C7 165° | 12.13